**Geometry and vibrations of CS(=O)(=O)[C@H]1C[C@]2(O)C[C@H](CCO)S[C@@H]2O[C@H]1F, C10H17FO5S2 (calculated, isolated molecules, Å, at the energy minimum)**

Vibrational wavenumbers, cm⁻¹: 27, 45, 57, 68, 115, 135, 149, 178, 202, 206, 223, 230, 238, 255, 264, 292, 318, 347, 384, 399, 402, 428, 444, 457, 486, 492, 522, 536, 564, 597, 611, 647, 687, 754, 823, 828, 867, 889, 910, 914, 935, 951, 972, 979, 984, 989, 1032, 1057, 1073, 1097, 1112, 1117, 1137, 1157, 1164, 1180, 1210, 1211, 1239, 1263, 1275, 1289, 1302, 1323, 1332, 1341, 1356, 1364, 1371, 1378, 1385, 1394, 1404, 1409, 1413, 1441, 1460, 1468, 1474, 1476, 1502, 1511, 3016, 3023, 3056, 3066, 3067, 3068, 3070, 3088, 3094, 3102, 3121, 3122, 3150, 3170, 3196, 3764, 3796
Zero-point energy: 176.5 kcal/mol
Entropy at 298.15 K (vibrations below 60 cm^-1 counted as 60): 567.0 J/(mol K)
Rotational constants (GHz): 0.647, 0.217, 0.206

35
CS(=O)(=O)[C@H]1C[C@]2(O)C[C@H](CCO)S[C@@H]2O[C@H]1F
C -2.4855 3.3755 1.2459
S -1.3691 2.3595 2.1581
O -2.1423 1.5636 3.0655
O -0.3030 3.1857 2.6447
C -0.6331 1.2132 0.9949
C -1.6507 0.4029 0.2067
C -0.9484 -0.5492 -0.7525
O -1.9536 -1.0274 -1.6262
C -0.2056 -1.6966 -0.0760
C 0.7099 -2.3739 -1.1023
C 1.9766 -2.9728 -0.4907
C 2.9940 -1.9832 0.0684
O 3.8525 -1.4464 -0.9191
S 1.0334 -1.1018 -2.4080
C 0.1249 0.1886 -1.5612
O 1.0223 0.9141 -0.7122
C 0.4003 1.8581 0.0861
F -0.2317 2.7976 -0.7175
H -2.8977 4.0572 1.9866
H -1.9413 3.9182 0.4808
H -3.2756 2.7613 0.8250
H -0.0814 0.5721 1.6882
H -2.2999 -0.1533 0.8819
H -2.2737 1.0609 -0.3992
H -1.5182 -1.4602 -2.3697
H -0.9227 -2.4078 0.3330
H 0.3997 -1.3124 0.7444
H 0.1646 -3.1695 -1.6091
H 1.6489 -3.6379 0.3145
H 2.4883 -3.5942 -1.2267
H 2.4967 -1.1800 0.6213
H 3.6429 -2.5050 0.7689
H 3.3193 -0.8886 -1.4927
H -0.3183 0.8610 -2.2952
H 1.1776 2.3709 0.6436